## Length of the C=O bond by substituent, calculated (isolated molecules)

substituent: molecule | length of the C=O bond (Å)
- nitro: O=C(Cl)C[N+](=O)[O-] | 1.180
- methoxycarbonyl: COC(=O)CC(=O)Cl | 1.183
- cyclobutyl: O=C(Cl)CC1CCC1 | 1.184
- 4-methylphenyl: Cc1ccc(CC(=O)Cl)cc1 | 1.184
- difluoromethyl: O=C(Cl)CC(F)F | 1.184
- silyl: O=C(Cl)C[SiH3] | 1.185
- formyl: O=CCC(=O)Cl | 1.185
- aminomethyl: NCCC(=O)Cl | 1.186

- formyl: CN(C)CNC(=O)NCC=O | 1.219
- ethynyl: C#CCNC(=O)NCN(C)C | 1.219
- tert-butyl: CN(C)CNC(=O)NCC(C)(C)C | 1.220
- cyclopropyl: CN(C)CNC(=O)NCC1CC1 | 1.220
- benzyl: CN(C)CNC(=O)NCCc1ccccc1 | 1.220
- acetamido: CC(=O)NCNC(=O)NCN(C)C | 1.222
- hydroxy: CN(C)CNC(=O)NCO | 1.224
- carbamoyl: CN(C)CNC(=O)NCC(N)=O | 1.228

- difluoromethyl: O=COCCC(F)F | 1.198
- benzyl: O=COCCCc1ccccc1 | 1.200
- trifluoromethoxy: O=COCCOC(F)(F)F | 1.200
- 4-cyanophenyl: N#Cc1ccc(CCOC=O)cc1 | 1.200
- formyl: O=CCCOC=O | 1.200
- 4-chlorophenyl: O=COCCc1ccc(Cl)cc1 | 1.200
- phenyl: O=COCCc1ccccc1 | 1.201
- methoxy: COCCOC=O | 1.201